Conformers, calculated (gas phase, atoms numbered as in the SMILES, hydrogens last, from a machine-learned potential, ±0.4 kJ/mol)

CN1CCC(C(=O)O)CC1:

{"conformer": "1", "shape": "C4-C5-C6-O7 6°; C5-C6-O8-H19 -179°; C1 on N2 equatorial; C6 on C5 equatorial", "energy_above_the_lowest_kj_per_mol": 0.0}
{"conformer": "2", "shape": "C4-C5-C6-O7 -6°; C5-C6-O8-H19 178°; C1 on N2 equatorial; C6 on C5 axial", "energy_above_the_lowest_kj_per_mol": 2.4}
{"conformer": "3", "shape": "C4-C5-C6-O7 -10°; C5-C6-O8-H19 177°; C1 on N2 axial; C6 on C5 axial", "energy_above_the_lowest_kj_per_mol": 16.7}
{"conformer": "4", "shape": "C4-C5-C6-O7 128°; C5-C6-O8-H19 -4°; hydrogen bond O8-H···N2 1.73 Å", "energy_above_the_lowest_kj_per_mol": 18.0}
{"conformer": "5", "shape": "C4-C5-C6-O7 13°; C5-C6-O8-H19 2°; C1 on N2 equatorial; C6 on C5 equatorial", "energy_above_the_lowest_kj_per_mol": 21.2}

N[C@H]1C=C(C2CC2)C1:

{"conformer": "1", "shape": "H9-N1-C2-C3 -172°; C3-C4-C5-C6 -73°", "energy_above_the_lowest_kj_per_mol": 0.0}
{"conformer": "2", "shape": "H9-N1-C2-C3 -173°; C3-C4-C5-C6 8°", "energy_above_the_lowest_kj_per_mol": 1.1}
{"conformer": "3", "shape": "H9-N1-C2-C3 67°; C3-C4-C5-C6 79°", "energy_above_the_lowest_kj_per_mol": 6.2}

C[C@H]1[C@H]2CCCCC[C@@H]2[C@H]([C@H](C#N)c2ccccc2)C[C@@H]1C:

{"conformer": "1", "shape": "C9-C10-C11-C12 -60°; C10-C11-C14-C15 104°", "energy_above_the_lowest_kj_per_mol": 0.0}
{"conformer": "2", "shape": "C9-C10-C11-C12 -62°; C10-C11-C14-C15 -76°", "energy_above_the_lowest_kj_per_mol": 1.7}
{"conformer": "3", "shape": "C9-C10-C11-C12 174°; C10-C11-C14-C15 -121°", "energy_above_the_lowest_kj_per_mol": 10.8}
{"conformer": "4", "shape": "C9-C10-C11-C12 -163°; C10-C11-C14-C15 -127°", "energy_above_the_lowest_kj_per_mol": 17.1}

C[C@H]1[C@H]2CCCCC[C@@H]2[C@H]([C@@H](C#N)c2ccccc2)C[C@H]1C:

{"conformer": "1", "shape": "C9-C10-C11-C12 74°; C10-C11-C14-C15 -68°; C1 on C2 axial; C4 on C3 equatorial; C8 on C9 equatorial; C11 on C10 axial; C22 on C21 equatorial", "energy_above_the_lowest_kj_per_mol": 0.0}
{"conformer": "2", "shape": "C9-C10-C11-C12 67°; C10-C11-C14-C15 -67°; C1 on C2 axial; C4 on C3 equatorial; C8 on C9 equatorial; C11 on C10 axial; C22 on C21 equatorial", "energy_above_the_lowest_kj_per_mol": 0.2}
{"conformer": "3", "shape": "C9-C10-C11-C12 161°; C10-C11-C14-C15 -86°; C1 on C2 axial; C4 on C3 equatorial; C8 on C9 equatorial; C11 on C10 axial; C22 on C21 equatorial", "energy_above_the_lowest_kj_per_mol": 6.5}
{"conformer": "4", "shape": "C9-C10-C11-C12 -43°; C10-C11-C14-C15 -119°; C1 on C2 axial; C4 on C3 equatorial; C8 on C9 equatorial; C11 on C10 axial; C22 on C21 equatorial", "energy_above_the_lowest_kj_per_mol": 7.1}

C[C@H]1[C@H]2CCCCC[C@@H]2[C@@H]([C@H](C#N)c2ccccc2)C[C@@H]1C:

{"conformer": "1", "shape": "C9-C10-C11-C12 -171°; C10-C11-C14-C15 -87°; C1 on C2 axial; C4 on C3 equatorial; C8 on C9 equatorial; C11 on C10 equatorial; C22 on C21 axial", "energy_above_the_lowest_kj_per_mol": 0.0}
{"conformer": "2", "shape": "C9-C10-C11-C12 -165°; C10-C11-C14-C15 -88°", "energy_above_the_lowest_kj_per_mol": 7.5}
{"conformer": "3", "shape": "C9-C10-C11-C12 57°; C10-C11-C14-C15 -61°", "energy_above_the_lowest_kj_per_mol": 11.0}
{"conformer": "4", "shape": "C9-C10-C11-C12 -52°; C10-C11-C14-C15 -108°", "energy_above_the_lowest_kj_per_mol": 11.8}

N#Cc1ccc([N+](=O)[O-])cc1CCO:

{"conformer": "1", "shape": "C5-C6-N7-O8 2°; C10-C11-C12-C13 94°; C11-C12-C13-O14 -63°; C12-C13-O14-H22 174°", "energy_above_the_lowest_kj_per_mol": 0.0}
{"conformer": "2", "shape": "C5-C6-N7-O8 -179°; C10-C11-C12-C13 -95°; C11-C12-C13-O14 179°; C12-C13-O14-H22 73°", "energy_above_the_lowest_kj_per_mol": 3.1}
{"conformer": "3", "shape": "C5-C6-N7-O8 1°; C10-C11-C12-C13 94°; C11-C12-C13-O14 -60°; C12-C13-O14-H22 -77°", "energy_above_the_lowest_kj_per_mol": 3.4}
{"conformer": "4", "shape": "C5-C6-N7-O8 -178°; C10-C11-C12-C13 -91°; C11-C12-C13-O14 -179°; C12-C13-O14-H22 -69°", "energy_above_the_lowest_kj_per_mol": 6.8}